**Geometry, computed (gas phase, Å, at the energy minimum)**

20
C6H12ClN
H 0.9581 0.4271 0.8398
C -1.2946 -1.0781 1.6071
H 2.1295 0.7646 -1.9122
N 0.2632 1.0586 -1.1031
H 1.3932 2.3644 -2.2225
Cl 2.5702 2.3029 -0.1887
C 1.5259 1.5662 -1.5009
C -0.7291 -0.8469 0.2117
H -1.9067 -0.2361 1.9300
C 0.1142 -2.0282 -0.2506
H -1.5747 1.8144 -0.2902
H -1.5539 -0.7085 -0.4922
H 0.9550 -2.1848 0.4280
H -0.4879 -1.2051 2.3310
H 0.5095 -1.8547 -1.2508
H -1.9092 -1.9771 1.6322
C -0.5161 1.7464 -0.0808
H -0.4744 -2.9449 -0.2699
H -0.0620 2.6051 0.3951
C 0.0899 0.4148 0.1869
SMILES: CC(C)[C@@H]1C[N@@]1CCl

20
C6H12ClN
H -1.1136 -1.8700 0.5812
C 0.6766 1.8221 -0.1998
H 0.2547 -0.3968 -1.7692
H 0.6712 -0.9068 1.8707
C -0.5047 -1.8584 -0.3174
C -0.3683 0.7277 -0.0126
C 1.3367 -1.4794 1.2239
H -0.4927 0.5321 1.0550
H -2.0423 2.1001 -0.1020
H -1.6466 1.3449 -1.6440
C -1.7189 1.1705 -0.5690
N 0.9255 -1.5752 -0.1467
H 1.4583 -2.4832 1.6194
Cl 2.9365 -0.6920 1.3416
H 1.6422 1.5263 0.2051
H 0.8062 2.0369 -1.2622
C 0.0488 -0.5420 -0.7138
H -2.4860 0.4150 -0.4015
H -0.7456 -2.6145 -1.0502
H 0.3619 2.7426 0.2912
SMILES: CC(C)[C@@H]1C[N@]1CCl

14
C5H6O3
O 0.6152 0.5545 -1.0956
O -2.3738 -0.4225 0.6160
H -1.5757 -2.6366 -0.3155
C -1.3344 -0.5560 0.0125
H 1.3632 -0.3774 0.6791
H -0.9430 1.5961 -0.0840
C 0.9724 0.5518 0.2828
H -0.8774 -1.7398 -1.6904
H 0.1264 -2.1012 -0.3052
C -0.4378 0.6388 -0.1469
C -0.8893 -1.8487 -0.6062
H 1.3579 2.7061 0.1862
C 1.6231 1.8030 0.7630
O 2.3732 1.8318 1.7042
SMILES: CC(=O)[C@@H]1O[C@H]1C=O

36
C13H16N6S
N -1.0261 1.0698 1.1919
C -3.1421 -0.0222 3.7907
H 5.1464 0.0266 -2.5201
H -3.1566 -1.2140 5.5545
H 4.2136 -1.1058 -4.5718
S -4.2375 1.7755 5.3455
C 2.6211 0.0408 -3.7249
C -3.8514 -0.8794 4.7793
H -2.2634 3.0200 2.8372
H -2.0389 -1.1466 2.3476
H 2.2851 2.0726 -1.8400
C -1.8644 0.9413 2.2618
N -2.3012 -0.2674 2.7600
C -4.9119 0.0682 5.3674
H 3.1204 -2.0316 -3.5557
H 1.0329 0.6995 -5.0590
N -0.6854 -0.0438 0.6906
H 4.0875 -0.9579 -1.5110
N 0.9007 1.2097 -0.5883
C -3.2407 1.3451 3.9703
C 1.7551 0.0786 -2.4954
C 1.7543 -0.1126 -4.9734
H -5.8047 0.0579 4.7452
C 1.6834 1.1913 -1.6489
H 5.3579 -1.7208 -2.4570
H 1.2053 -1.0519 -4.9278
C -2.4358 1.9723 3.0073
H -5.1820 -0.1836 6.3889
C 4.6154 -0.9247 -2.4643
C 0.1984 0.0861 -0.4027
C 3.6553 -1.0838 -3.6339
N 0.2567 -1.0189 -1.1468
N 1.0445 -1.0120 -2.2154
H 2.3765 -0.1152 -5.8675
H 3.1531 0.9957 -3.7750
H -4.3216 -1.7588 4.3409
SMILES: CC[C@@H](C)c1cnc(/N=N/c2cc3c([nH]2)CCS3)nn1

22
C5H9BO6S
H 0.9767 -1.5069 -1.9739
B -2.1564 1.3442 0.5463
H -0.2602 1.7235 0.0218
H 3.1835 0.7284 1.2863
O -3.2015 1.8077 1.2850
O -0.3786 -1.5240 0.9752
H -3.2769 0.1936 -0.9601
C 2.6120 -0.1717 1.0720
O 3.3174 -0.1702 -1.4347
C -0.2081 -1.2325 -0.1855
C -1.3191 -0.5694 -1.0198
C 1.1077 -1.4627 -0.8942
O -1.1902 -0.5619 -2.2239
O 1.3059 1.1166 -0.7667
O -0.9943 2.0361 0.5652
S 2.1510 -0.0428 -0.6228
H -2.9741 2.6232 1.7370
H -2.7984 -0.7179 0.4811
H 3.2295 -1.0561 1.2002
H 1.6167 -2.3437 -0.5120
H 1.7179 -0.2176 1.6882
C -2.4604 0.0042 -0.2649
SMILES: CS(=O)(=O)CC(=O)C(=O)CB(O)O

23
C8H14O
H -0.5195 -0.1979 4.0907
C 1.4922 0.8671 -1.7566
H -0.3978 0.5623 -2.6739
C -0.0182 -0.2573 0.6480
H 0.9578 -0.6667 3.2066
C -0.6857 0.3839 -0.5593
H 0.3141 -0.8908 -1.9887
H 3.6005 0.7979 -1.7570
C 2.6713 0.2489 -1.8081
C 0.1655 0.1796 -1.8183
C -0.6056 0.1460 1.9825
H -0.4762 -1.6718 3.0958
H -2.5729 0.3040 -1.6184
H 1.4691 1.9476 -1.6517
H 2.7337 -0.8270 -1.9115
C -2.0856 -0.1780 -0.7711
O -1.3967 1.0570 2.0938
H -0.0476 -1.3494 0.5689
H -0.7685 1.4560 -0.3641
H -2.7071 -0.0250 0.1088
H 1.0449 0.0034 0.6850
H -2.0362 -1.2492 -0.9799
C -0.1316 -0.6403 3.1787
SMILES: C=CC[C@@H](C)CC(C)=O